Isomers, computed (gas phase, 298.15 K)

**C14H10ClN (±0.03 eV)**

isomer: ΔH relative to the lowest isomer listed (eV)
N#Cc1ccc(-c2cccc(CCl)c2)cc1: 0.000
N#Cc1cccc(Cc2ccc(Cl)cc2)c1: 0.093
N#Cc1ccc([C@@H](Cl)c2ccccc2)cc1: 0.169
N#C[C@@H](c1ccccc1)c1ccc(Cl)cc1: 0.247

**C14H17N7O (±0.04 eV)**

CC(C)c1c(NCc2ccc3n[nH]nc3c2)nc(N)n1C=O: 0.000
NC(=O)/C(=N/c1nn[nH]n1)[C@@H]1CCCNCc2ccccc21: 0.821
CN(c1ccn(CN)n1)c1ccccc1COc1c[nH]nn1: 1.801

**C7H13NO2S (±0.009 eV)**

COC(=O)[C@@H]1C[C@H](N)S[C@H]1C: 0.000
COC(=O)[C@@H]1C[C@@H](N)S[C@H]1C: 0.005
COC(=O)[C@@H]1C[C@H](N)S[C@@H]1C: 0.029
COC(=O)[C@@H]1C[C@@H](N)S[C@@H]1C: 0.056